Geometry (calculated, isolated molecules, Å, at the energy minimum)

12
CH4NO5P
C -0.9078 0.2003 0.3641
H 2.1624 -0.4012 1.3585
H -1.0606 0.5128 1.3911
H -1.8163 -0.2431 -0.0381
P 0.4382 -1.0211 0.2571
O -0.7774 2.5038 0.0969
O 0.2284 -2.1401 1.1569
O 0.5227 -1.3738 -1.2646
O -0.2847 1.2620 -1.6075
N -0.6343 1.4263 -0.4389
O 1.7253 -0.1411 0.5422
H 0.4041 -0.5848 -1.8177
SMILES: O=[N+]([O-])CP(=O)(O)O

21
C6H11O3P
C -1.2893 2.3605 -1.3768
H -0.8621 3.3499 -1.4935
H 5.0003 -1.4454 1.8473
H -2.1785 -1.9286 1.2484
C -2.6903 -1.1411 0.6969
H 1.9392 -1.0645 -1.0435
O -0.8307 -0.6865 -1.5568
P -0.6388 0.0867 -0.3292
H -2.9061 -1.4819 -0.3119
H -3.6055 -0.8735 1.2134
H 0.5977 -1.3671 1.0494
H 2.2502 0.6054 -0.6107
C 3.2287 -0.8008 0.5894
O -1.8818 0.0421 0.6582
H 0.8815 0.3153 1.4835
O -0.4108 1.6379 -0.5026
C 4.1670 -1.1437 1.2635
C 0.7898 -0.3725 0.6437
H -2.2780 2.4349 -0.9288
C 2.0702 -0.3881 -0.1991
H -1.3527 1.8611 -2.3406
SMILES: C#CCCP(=O)(OC)OC

18
C5H9O3P
C 2.1590 -0.5569 2.5616
P 0.0833 0.4343 -0.3410
H -2.2777 0.4287 -2.0328
H -0.2634 1.4191 1.7987
C 1.4664 0.2288 1.9670
H -0.9429 -2.8554 -0.2922
H 0.3144 -2.4150 0.8893
H 0.6038 -2.1645 -0.8510
C -0.1437 -2.1589 -0.0622
H -2.3092 2.2041 -2.1272
O -0.7466 -0.8585 0.0383
H 2.7794 -1.2394 3.0871
H -0.9205 1.3041 -2.7882
H 1.1665 2.0695 0.9890
O -1.0480 1.4644 -0.7212
C -1.6748 1.3339 -2.0057
C 0.6227 1.1538 1.2223
O 1.1313 0.2078 -1.3316
SMILES: C#CCP(=O)(OC)OC

23
C6H13O3P
H 0.0359 1.7677 -1.0642
H 1.6426 2.2793 2.2194
H -1.5783 1.5513 -0.3735
C 1.2487 2.0544 1.2379
C 1.8122 -1.5029 0.2323
O 1.0893 -0.8418 -0.8161
H -1.8125 1.9592 2.1415
C -0.5302 1.2599 -0.2839
H 2.1366 -0.7734 0.9704
H -1.2445 0.3008 2.2468
H -0.1540 -2.2604 -2.8998
H 1.1847 -2.2535 0.7052
O -1.1243 -1.3741 0.3381
C -0.9179 1.3411 2.2381
H 1.8938 2.2240 0.3865
P -0.4497 -0.5001 -0.6233
H -0.4358 1.5760 3.1843
O -0.9867 -0.5328 -2.1075
H -1.7530 -2.4630 -2.1374
C 0.0075 1.5873 1.0853
H 2.6748 -1.9679 -0.2336
C -1.1320 -1.8088 -2.7451
H -1.6073 -1.6223 -3.7013
SMILES: C=C(C)CP(=O)(OC)OC

22
C5H13O3P
C -1.7410 0.8058 -1.4736
H 1.5369 2.9837 -0.0840
H -2.1409 1.2625 -2.3720
H -0.9979 -1.6827 0.3385
C 0.0321 -2.0229 0.4609
H -2.5334 0.6570 -0.7432
H 0.0019 -2.8644 1.1568
H 1.3490 2.7911 1.6725
H 0.1783 3.7626 0.7603
H 0.6708 -1.6321 -1.5707
H -1.2804 -0.1494 -1.7224
H 1.6320 -2.8475 -0.7398
O -1.1786 1.1457 1.5230
H 0.3936 -0.6500 2.0801
C 0.8257 -0.9161 1.1177
C 0.6195 -2.4648 -0.8709
H 0.0193 -3.2530 -1.3222
P -0.1809 1.4344 0.4917
O 0.8630 0.2559 0.2780
C 0.8198 2.8857 0.7270
H 1.8665 -1.2086 1.2506
O -0.7554 1.7070 -0.9584
SMILES: CCCO[P@](C)(=O)OC

20
C4H11O4P
H -1.7879 -0.9968 2.6644
P 0.7002 0.3225 -1.0689
C -1.6222 -0.1291 2.0341
H -2.0170 0.0808 -1.1867
H 1.8899 -2.4104 0.7345
C 1.8591 1.6451 -1.3202
H 2.1381 2.0870 -0.3667
H 1.1431 -2.4265 -0.8863
O 1.4574 -0.5731 -0.0046
O -1.8142 -0.5538 0.6935
H 2.7434 1.2442 -1.8095
H 1.4029 2.4001 -1.9553
H -2.3402 0.6519 2.2954
O -0.4607 1.0792 -0.2720
O 0.2231 -0.4067 -2.2433
H -0.6103 0.2471 2.1845
C 1.1304 -1.9685 0.0991
H 0.1455 -2.0881 0.5439
H -2.4217 1.3052 0.0781
C -1.7587 0.4897 -0.2141
SMILES: COCO[P@](C)(=O)OC